**Calculated isomers (gas phase, 298.15 K)**

**C14H20N2OS2 (±0.8 kcal/mol)**

isomer,ΔH relative to the lowest isomer listed (kcal/mol)
CO[C@]12CCC[C@@H](Sc3ccncc3)[C@@H]1CSCN2,26.7
O=C(N[C@]12CCCCS[C@@H]1CCCC2)c1nccs1,0.0

**C7H9NO (±0.19 kcal/mol)**

isomer,ΔH relative to the lowest isomer listed (kcal/mol)
C#CCC/C=C\C(N)=O,1.0
C#CCC/C=C/C(N)=O,0.0

**C12H10O2S (±0.7 kcal/mol)**

isomer,ΔH relative to the lowest isomer listed (kcal/mol)
CC(=O)Oc1cscc1-c1ccccc1,2.7
COC(=O)c1ccc(-c2ccccc2)s1,0.0

**C8H16O (±0.4 kcal/mol)**

isomer,ΔH relative to the lowest isomer listed (kcal/mol)
COCC[C@H](C)C1CC1,35.7
COCC(C)(C)C1CC1,35.0
COC(C)(C)CC1CC1,32.8
C[C@H](CO)CCC1CC1,28.0
CC(C)(CCO)C1CC1,26.5
CC(C)(CO)CC1CC1,24.8
CC[C@H]1O[C@@H]1C(C)(C)C,22.6
CC(C)[C@H](C)CCC=O,8.2
CC(C)C(C)(C)CC=O,7.7
CC(C)CC(C)(C)C=O,5.0
CCCC(C)(C)C(C)=O,0.0
CCC(C)(C)CC(C)=O,0.0

**C7H12O2 (±0.4 kcal/mol)**

isomer,ΔH relative to the lowest isomer listed (kcal/mol)
C=CC[C@H]1O[C@@H]1CCO,19.3
CC[C@H]1O[C@@H]1CC(C)=O,0.0

**C12H23N3O2 (±0.3 kcal/mol)**

isomer,ΔH relative to the lowest isomer listed (kcal/mol)
CCN(C)[C@H]1C[C@H]2[C@@H]1NC[C@H]2/C(CCO)=N\O,2.5
CCN(C)[C@H]1C[C@H]2[C@@H]1NC[C@@H]2/C(CCO)=N\O,0.0

**C7H7N7O3 (±0.3 kcal/mol)**

isomer,ΔH relative to the lowest isomer listed (kcal/mol)
Cc1noc(/N=C\N(CC=O)c2nnon2)n1,7.6
Cc1noc(/N=C/N(CC=O)c2nnon2)n1,0.0

**C4H7ClO2 (±0.17 kcal/mol)**

isomer,ΔH relative to the lowest isomer listed (kcal/mol)
OC[C@H](Cl)[C@@H]1CO1,0.8
OC[C@H](Cl)[C@H]1CO1,0.0